Geometry and vibrations (calculated, isolated molecules, Å, at the energy minimum)

CN(C)CC(=O)O/N=C/C1CC1, C8H14N2O2

Vibrational wavenumbers, cm⁻¹: 20, 33, 63, 71, 99, 129, 180, 191, 226, 241, 242, 328, 379, 401, 411, 444, 468, 570, 634, 732, 794, 832, 840, 854, 893, 938, 939, 982, 988, 1052, 1059, 1078, 1093, 1100, 1124, 1125, 1133, 1153, 1196, 1199, 1211, 1232, 1338, 1348, 1366, 1388, 1431, 1443, 1451, 1472, 1476, 1488, 1499, 1512, 1521, 1535, 1681, 1836, 2998, 3006, 3041, 3077, 3080, 3088, 3112, 3114, 3122, 3151, 3160, 3187, 3244, 3259
Zero-point energy: 574.8 kJ/mol
Entropy at 298.15 K (vibrations below 60 cm^-1 counted as 60): 483.9 J/(mol K)
Rotational constants (GHz): 3.041, 0.331, 0.325

26
CN(C)CC(=O)O/N=C/C1CC1
H 0.4160 -1.4534 2.6214
H 0.3877 2.5941 0.5745
H -2.5227 1.7880 -1.7328
H -3.1103 2.5653 -0.2474
C -0.2848 3.3436 -1.8691
C -2.4933 2.7054 -1.1349
H 2.9798 -4.4103 1.6585
C -0.5758 2.1987 0.2458
C 2.4300 -3.6398 1.1408
O 0.0872 0.0503 0.8912
H 3.0093 -2.7925 0.8072
C 1.0247 -3.3411 1.6305
H -0.7162 4.1526 -2.4573
H 1.0386 -3.4544 -0.5693
H 0.9879 -5.0794 0.2684
C -0.3393 0.7592 -0.1973
C 0.5806 -1.9386 1.6623
N 0.4249 -1.2930 0.5745
H 0.6761 -3.9386 2.4597
H -2.9250 3.5159 -1.7208
C 1.2458 -4.0332 0.3167
H -1.2161 2.1647 1.1294
O -0.4970 0.3099 -1.2926
H -0.1495 2.4721 -2.5173
H 0.6916 3.6704 -1.5119
N -1.1501 3.0840 -0.7303

C#CC[C@@H]1C(=O)NC(=O)[C@@H]1CCl, C8H8ClNO2

Vibrational wavenumbers, cm⁻¹: 48, 74, 100, 110, 153, 163, 244, 256, 262, 346, 399, 425, 526, 577, 627, 632, 637, 656, 668, 704, 769, 791, 803, 856, 901, 967, 983, 1007, 1080, 1163, 1180, 1210, 1222, 1254, 1286, 1311, 1337, 1355, 1371, 1380, 1393, 1481, 1506, 1803, 1846, 2177, 3048, 3062, 3109, 3111, 3112, 3175, 3459, 3623
Zero-point energy: 393.2 kJ/mol
Entropy at 298.15 K (vibrations below 60 cm^-1 counted as 60): 444.2 J/(mol K)
Rotational constants (GHz): 1.077, 0.644, 0.584

20
C#CC[C@@H]1C(=O)NC(=O)[C@@H]1CCl
C -1.1623 -0.5090 1.1683
O -0.1371 2.8026 1.0242
H 1.5926 1.8015 -0.9996
H -0.9331 0.9297 2.6888
H -1.1804 -2.4700 -0.6962
H 2.9806 -1.1071 1.7355
N -0.8954 0.7388 1.7004
C -0.4354 1.6629 0.7790
H -2.1280 -0.2066 -0.6628
H -0.7801 1.5707 -1.3316
C 1.9107 0.0578 0.1113
C -0.3226 0.9518 -0.5633
O -1.4399 -1.4969 1.7971
C -1.0930 -0.3602 -0.3463
C 1.1693 0.8015 -0.9059
Cl -0.7535 -1.4829 -2.7885
C 2.4708 -0.5653 0.9775
H 0.4585 -1.8088 -0.8007
H 1.2662 0.3080 -1.8729
C -0.5879 -1.6185 -1.0141

C=Cc1cccc(C(=O)CS(C)(=O)=O)c1, C11H12O3S

Vibrational wavenumbers, cm⁻¹: 29, 34, 52, 84, 122, 140, 157, 186, 216, 236, 267, 288, 347, 391, 411, 423, 451, 469, 489, 508, 562, 592, 669, 673, 714, 719, 757, 810, 839, 880, 915, 923, 945, 950, 978, 987, 1004, 1014, 1017, 1038, 1071, 1111, 1143, 1184, 1189, 1219, 1247, 1302, 1331, 1338, 1354, 1360, 1378, 1448, 1457, 1459, 1462, 1468, 1521, 1623, 1652, 1682, 1725, 3066, 3087, 3150, 3155, 3159, 3172, 3178, 3186, 3198, 3214, 3215, 3245
Zero-point energy: 550.5 kJ/mol
Entropy at 298.15 K (vibrations below 60 cm^-1 counted as 60): 506.2 J/(mol K)
Rotational constants (GHz): 0.870, 0.373, 0.280

27
C=Cc1cccc(C(=O)CS(C)(=O)=O)c1
H 4.2993 0.2068 1.4327
H 4.5415 -0.7415 -0.0627
S 2.7467 0.6806 -0.2690
C -1.7926 0.4861 -3.1352
H -1.1174 -1.2623 2.7995
H 0.9602 1.9862 0.3834
H -3.6853 0.0923 -2.3417
O 2.0408 -0.1157 -1.2314
H -4.0496 -1.1991 -0.3309
O 1.2148 -0.4209 2.5413
C 1.5617 1.2652 0.9336
H -0.2934 0.7512 -0.8858
C -3.0737 -0.9219 0.0461
H -0.7194 0.5189 -3.0032
H -2.1773 0.7196 -4.1164
H 3.2378 -1.1929 1.0791
C -0.5771 -0.2068 1.0158
O 3.4964 1.8226 -0.6980
C -1.4408 -0.9666 1.8122
C -2.2109 -0.1937 -0.7744
C -0.9659 0.1814 -0.2625
C -2.6214 0.1501 -2.1426
H 2.1278 1.7745 1.7102
C 0.7515 0.1484 1.5719
C 3.8121 -0.3749 0.6560
C -2.6922 -1.3087 1.3284
H -3.3735 -1.8789 1.9436